## Calculated reaction enthalpies from bond strengths (gas phase, 298.15 K, bond dissociation enthalpies in kJ/mol, machine-learned potential, ±2 kJ/mol)

CC(=O)NC#CCc1ccco1 + hydrogen chloride, Cl → CC(=O)NC#CCc1ccc(Cl)o1 + hydrogen, [H][H]; broken C-H in CC(=O)NC#CCc1ccco1 501.9, Cl-H in hydrogen chloride, Cl 431.1; formed C-Cl in CC(=O)NC#CCc1ccc(Cl)o1 423.9, H-H in hydrogen, [H][H] 435.4; ΔH 933.0 - 859.3 = 73.7 kJ/mol